Isomers of C5H4F3NO2 (computed, gas phase, 298.15 K, ±2 kJ/mol):

isomer	relative enthalpy (kJ/mol)
COc1cc(C(F)(F)F)on1	0
C#CC[C@@H](N=O)OC(F)(F)F	202